Computed conformers (isolated molecules, atoms numbered as in the SMILES, hydrogens last, from a machine-learned potential, ±0.1 kcal/mol)

**FC(F)(F)O[C@H]1CS[C@H](OC(F)(F)F)C1**

conformer: shape | energy above the lowest (kcal/mol)
1: F1-C2-O5-C6 61°; C2-O5-C6-C7 86°; S8-C9-O10-C11 90°; C9-O10-C11-F12 -57° | 0.00
2: F1-C2-O5-C6 176°; C2-O5-C6-C7 144°; S8-C9-O10-C11 91°; C9-O10-C11-F12 -174° | 0.11
3: F1-C2-O5-C6 -57°; C2-O5-C6-C7 91°; S8-C9-O10-C11 137°; C9-O10-C11-F12 57° | 0.53
4: F1-C2-O5-C6 -63°; C2-O5-C6-C7 145°; S8-C9-O10-C11 140°; C9-O10-C11-F12 -62° | 0.71
5: F1-C2-O5-C6 -55°; C2-O5-C6-C7 101°; S8-C9-O10-C11 88°; C9-O10-C11-F12 66° | 1.00

**FC(F)(F)O[C@H]1CSC[C@H]2C[C@@H]21**

1: F1-C2-O5-C6 175°; C2-O5-C6-C7 155°; O5 on C6 equatorial; C11 on C10 equatorial; C11 on C12 equatorial | 0.00
2: F1-C2-O5-C6 -57°; C2-O5-C6-C7 100°; O5 on C6 equatorial; C11 on C10 equatorial; C11 on C12 equatorial | 0.49
3: F1-C2-O5-C6 175°; C2-O5-C6-C7 -97°; O5 on C6 equatorial; C11 on C10 equatorial; C11 on C12 equatorial | 2.17
4: F1-C2-O5-C6 59°; C2-O5-C6-C7 159° | 2.36
5: F1-C2-O5-C6 -176°; C2-O5-C6-C7 95° | 2.53

**FC(F)(F)O[C@H]1CSC[C@@H]2C[C@H]21**

1: F1-C2-O5-C6 -57°; C2-O5-C6-C7 100°; O5 on C6 axial; C11 on C10 equatorial; C11 on C12 equatorial | 0.00
2: F1-C2-O5-C6 -65°; C2-O5-C6-C7 144°; O5 on C6 axial; C11 on C10 equatorial; C11 on C12 equatorial | 0.06
3: F1-C2-O5-C6 176°; C2-O5-C6-C7 148° | 0.20
4: F1-C2-O5-C6 -176°; C2-O5-C6-C7 90° | 0.54

**FC(F)(F)O[C@H]1CSC[C@@H]2C[C@@H]21**

1: F1-C2-O5-C6 -177°; C2-O5-C6-C7 103° | 0.00
2: F1-C2-O5-C6 62°; C2-O5-C6-C7 102° | 1.92
3: F1-C2-O5-C6 -178°; C2-O5-C6-C7 104° | 2.12
4: F1-C2-O5-C6 57°; C2-O5-C6-C7 143° | 2.54
5: F1-C2-O5-C6 -178°; C2-O5-C6-C7 104° | 2.58

**FC(F)(F)O[C@H]1CSC[C@H]2SCCC[C@H]21**

1: F1-C2-O5-C6 -178°; C2-O5-C6-C7 106°; O5 on C6 equatorial; S11 on C10 equatorial; C14 on C15 axial; C9 on C10 axial; C6 on C15 equatorial | 0.00
2: F1-C2-O5-C6 77°; C2-O5-C6-C7 163°; O5 on C6 equatorial; S11 on C10 equatorial; C14 on C15 axial; C9 on C10 axial; C6 on C15 equatorial | 0.95
3: F1-C2-O5-C6 40°; C2-O5-C6-C7 65°; O5 on C6 equatorial; S11 on C10 equatorial; C14 on C15 axial; C9 on C10 axial; C6 on C15 equatorial | 1.07

**FC(F)(F)O[C@H]1CSC[C@H]2SCCC[C@@H]21**

1: F1-C2-O5-C6 63°; C2-O5-C6-C7 102°; O5 on C6 equatorial; S11 on C10 equatorial; C14 on C15 equatorial; C9 on C10 equatorial; C6 on C15 equatorial | 0.00
2: F1-C2-O5-C6 -165°; C2-O5-C6-C7 -46°; O5 on C6 equatorial; S11 on C10 equatorial; C14 on C15 equatorial; C9 on C10 equatorial; C6 on C15 equatorial | 3.30
3: F1-C2-O5-C6 63°; C2-O5-C6-C7 99° | 4.74